Reaction enthalpies from bond strengths (computed, gas phase, 298.15 K, bond dissociation enthalpies in kcal/mol, ±0.6 kcal/mol)

C=Cc1cccc(C(=O)OCO)c1 + hydrogen, [H][H] -> C=Cc1cccc(C(=O)OC)c1 + water, O: ΔH -13.2 kcal/mol
  broken: C-O in C=Cc1cccc(C(=O)OCO)c1 100.5, H-H in hydrogen, [H][H] 104.1
  formed: C-H in C=Cc1cccc(C(=O)OC)c1 99.2, O-H in water, O 118.6

CSCN(CNC(C)=O)c1nnno1 + ammonia, N -> CSN + CC(=O)NCN(C)c1nnno1: ΔH 13.9 kcal/mol
  broken: S-C in CSCN(CNC(C)=O)c1nnno1 68.5, N-H in ammonia, N 107.2
  formed: S-N in CSN 67.1, C-H in CC(=O)NCN(C)c1nnno1 94.7